# Calculated heats of reaction (gas phase, 298.15 K, machine-learned potential, ±0.8 kcal/mol)

{"reaction": "c1ccc(NCc2ccn[nH]2)cc1 + nitric acid, O[N+](=O)[O-] ⇌ O=[N+]([O-])c1cn[nH]c1CNc1ccccc1 + water, O", "type": "nitration of the aromatic ring with nitric acid", "heat_of_reaction_kcal_per_mol": -30.3, "delta_g_kcal_per_mol": -28.4}
{"reaction": "c1ccc(NCc2ccn[nH]2)cc1 + chlorine, ClCl ⇌ ClC(Nc1ccccc1)c1ccn[nH]1 + hydrogen chloride, Cl", "type": "chlorination of a saturated carbon", "heat_of_reaction_kcal_per_mol": -32.2, "delta_g_kcal_per_mol": -31.7}